Distorted molecules, computed positions (bohr) and forces (hartree/bohr, ±0.00018). Atoms in the order of the SMILES, hydrogens last

CC(=O)O/C=C(/C)CC(=O)O:

Energy above the relaxed shape: 0.0232 hartree

atom x y z Fx Fy Fz
C1 -6.348 0.075 -2.898 0.0329 0.0198 0.0437
C2 -3.860 1.667 -2.814 -0.0639 0.0079 -0.0250
O3 -3.729 3.630 -4.005 0.0227 -0.0191 0.0185
O4 -2.249 0.642 -1.159 0.0170 0.0118 -0.0093
C5 0.078 1.895 -0.909 -0.0286 0.0146 -0.0163
C6 1.638 1.162 0.845 0.0650 0.0172 -0.0116
C7 4.251 2.505 0.986 -0.0241 -0.0048 0.0207
C8 1.345 -1.097 2.362 -0.0440 -0.0222 -0.0010
C9 2.864 -3.376 1.652 0.0009 0.0172 -0.0016
O10 4.342 -3.388 -0.089 -0.0081 -0.0169 0.0127
O11 2.422 -5.320 3.301 0.0205 -0.0041 -0.0341
H12 -7.761 0.876 -4.055 -0.0070 0.0086 -0.0178
H13 -5.872 -1.821 -3.336 -0.0010 -0.0187 -0.0051
H14 -7.053 0.167 -0.922 0.0026 -0.0063 -0.0111
H15 0.362 3.535 -2.126 -0.0044 -0.0081 0.0036
H16 4.421 4.106 -0.299 -0.0024 -0.0027 0.0011
H17 5.733 1.146 0.626 0.0030 -0.0025 -0.0032
H18 4.491 3.171 2.962 0.0012 -0.0004 -0.0115
H19 -0.685 -1.607 2.513 0.0102 -0.0040 -0.0084
H20 1.704 -0.712 4.249 0.0162 0.0084 0.0409
H21 3.430 -6.662 2.494 -0.0088 0.0042 0.0150

C#CC1=C[C@H]1CO:

Energy above the relaxed shape: 0.0046 hartree

atom x y z Fx Fy Fz
C1 1.565 -5.510 -0.993 0.0146 -0.0271 -0.0171
C2 0.904 -3.619 0.045 -0.0131 0.0303 0.0181
C3 -0.013 -1.413 1.210 -0.0054 0.0065 0.0215
C4 -0.442 -0.034 3.258 0.0030 -0.0084 -0.0372
C5 -1.430 1.027 0.776 0.0227 0.0038 0.0050
C6 -0.104 3.153 -0.602 0.0257 -0.0038 0.0181
O7 -0.369 2.977 -3.217 0.0063 -0.0276 -0.0235
H8 2.315 -7.132 -1.931 -0.0035 0.0030 0.0026
H9 -0.210 0.310 5.230 0.0001 -0.0015 0.0051
H10 -3.387 0.960 0.361 -0.0201 -0.0038 -0.0011
H11 -0.842 4.994 -0.106 -0.0042 0.0031 0.0035
H12 1.955 3.134 -0.048 -0.0165 0.0003 -0.0030
H13 0.262 1.297 -3.752 -0.0095 0.0252 0.0079